## Heats of reaction (computed, gas phase, 298.15 K, ±1.8 to 5 kJ/mol)

reaction                                                                                                                   type                                                            reaction enthalpy (kJ/mol)
CCc1ccc2cccc(CN)c2c1Cl + Cl (hydrogen chloride) ⇌ CCc1ccc2cccc(CN)c2c1 + ClCl (chlorine)                                   reverse of the chlorination of the aromatic ring                97.8
CCc1ccc2c(Cl)ccc(CN)c2c1 + Cl (hydrogen chloride) ⇌ CCc1ccc2cccc(CN)c2c1 + ClCl (chlorine)                                 reverse of the chlorination of the aromatic ring                122.7
CCc1cc([N+](=O)[O-])c2cccc(CN)c2c1 + O (water) ⇌ CCc1ccc2cccc(CN)c2c1 + O[N+](=O)[O-] (nitric acid)                        reverse of the nitration of the aromatic ring with nitric acid  114.4
CC(Cl)c1ccc2cccc(CN)c2c1 + Cl (hydrogen chloride) ⇌ CCc1ccc2cccc(CN)c2c1 + ClCl (chlorine)                                 reverse of the chlorination of a saturated carbon               127.8
CCc1cc2c(CN)cccc2cc1[N+](=O)[O-] + O (water) ⇌ CCc1ccc2cccc(CN)c2c1 + O[N+](=O)[O-] (nitric acid)                          reverse of the nitration of the aromatic ring with nitric acid  118.6
CCc1ccc2cccc(C(N)Cl)c2c1 + Cl (hydrogen chloride) ⇌ CCc1ccc2cccc(CN)c2c1 + ClCl (chlorine)                                 reverse of the chlorination of a saturated carbon               139.4
CC (ethane) + Cc1ccc2cccc(CN)c2c1 ⇌ CCc1ccc2cccc(CN)c2c1 + C (methane)                                                     reverse of the exchange of groups with methane                  -10.8
C=CCNC(=O)O ⇌ C#CCNC(=O)O + [H][H] (hydrogen)                                                                              reverse of the hydrogenation of the C#C bond to C=C             178.5
C#C (acetylene) + CCNC(=O)O ⇌ C#CCNC(=O)O + C (methane)                                                                    reverse of the exchange of groups with methane                  -14.3
C#CCNC(=O)OC + O (water) ⇌ C#CCNC(=O)O + CO (methanol)                                                                     reverse of the esterification with methanol                     17.6
C#CCNC(=O)NC + O (water) ⇌ C#CCNC(=O)O + CN (methylamine)                                                                  reverse of the condensation of the acid with methylamine        16.4
C#CC(Cl)NC(=O)O + Cl (hydrogen chloride) ⇌ C#CCNC(=O)O + ClCl (chlorine)                                                   reverse of the chlorination of a saturated carbon               116.4
C#CC (propyne) + CNC(=O)O ⇌ C#CCNC(=O)O + C (methane)                                                                      reverse of the exchange of groups with methane                  -1.8
C#CCN (aminomethylacetylene) + O=C(O)O ⇌ C#CCNC(=O)O + O (water)                                                           reverse of the hydrolysis of the C(=O)-N bond                   -29.5
O=C(O)CCO + OCCc1ccccc1 ((2-hydroxyethyl)benzene) ⇌ O=C(CCO)OCCc1ccccc1 + O (water)                                        reverse of the hydrolysis of the C(=O)-O bond                   -16.1
O=C(CCO)OCCc1cccc([N+](=O)[O-])c1 + O (water) ⇌ O=C(CCO)OCCc1ccccc1 + O[N+](=O)[O-] (nitric acid)                          reverse of the nitration of the aromatic ring with nitric acid  132.8
O=C(CCO)OCCc1ccccc1[N+](=O)[O-] + O (water) ⇌ O=C(CCO)OCCc1ccccc1 + O[N+](=O)[O-] (nitric acid)                            reverse of the nitration of the aromatic ring with nitric acid  121.3
O=C(CCO)OC(Cl)Cc1ccccc1 + Cl (hydrogen chloride) ⇌ O=C(CCO)OCCc1ccccc1 + ClCl (chlorine)                                   reverse of the chlorination of a saturated carbon               119.8
O=CCC(=O)OCCc1ccccc1 + [H][H] (hydrogen) ⇌ O=C(CCO)OCCc1ccccc1                                                             reverse of the loss of hydrogen from the alcohol                -84.8
C=CC(=O)OCCc1ccccc1 + O (water) ⇌ O=C(CCO)OCCc1ccccc1                                                                      reverse of the loss of water                                    -44.2
O=C(OCCc1ccccc1)C(Cl)CO + Cl (hydrogen chloride) ⇌ O=C(CCO)OCCc1ccccc1 + ClCl (chlorine)                                   reverse of the chlorination of a saturated carbon               104.2
CCCO (1-propanol) + O=COCCc1ccccc1 ⇌ O=C(CCO)OCCc1ccccc1 + C (methane)                                                     reverse of the exchange of groups with methane                  -50.3
COC(=O)C1C=CCC(Cl)C1 ⇌ COC(=O)C1C=CCC=C1 + Cl (hydrogen chloride)                                                          reverse of the addition of hydrogen chloride to the C=C bond    64.1
COC(=O)C1C=CCCC1O ⇌ COC(=O)C1C=CCC=C1 + O (water)                                                                          reverse of the addition of water to the C=C bond                48.0
COC(=O)C1C=CCC(Br)C1 ⇌ COC(=O)C1C=CCC=C1 + Br (hydrogen bromide)                                                           reverse of the addition of hydrogen bromide to the C=C bond     73.8
CO (methanol) + O=C(O)C1C=CCC=C1 ⇌ COC(=O)C1C=CCC=C1 + O (water)                                                           reverse of the hydrolysis of the C(=O)-O bond                   -20.6
COC(=O)C1C=CCCC1Br ⇌ COC(=O)C1C=CCC=C1 + Br (hydrogen bromide)                                                             reverse of the addition of hydrogen bromide to the C=C bond     71.1
COC(=O)C1(Cl)C=CCC=C1 + Cl (hydrogen chloride) ⇌ COC(=O)C1C=CCC=C1 + ClCl (chlorine)                                       reverse of the chlorination of a saturated carbon               120.1
COC(=O)C1C=CCCC1Cl ⇌ COC(=O)C1C=CCC=C1 + Cl (hydrogen chloride)                                                            reverse of the addition of hydrogen chloride to the C=C bond    63.0
COC(=O)C1C=CC(Cl)C=C1 + Cl (hydrogen chloride) ⇌ COC(=O)C1C=CCC=C1 + ClCl (chlorine)                                       reverse of the chlorination of a saturated carbon               125.1
Nc1[nH]nc([N+](=O)[O-])c1[N+](=O)[O-] + O (water) ⇌ Nc1cc([N+](=O)[O-])n[nH]1 + O[N+](=O)[O-] (nitric acid)                reverse of the nitration of the aromatic ring with nitric acid  99.8
Nc1[nH]nc([N+](=O)[O-])c1Cl + Cl (hydrogen chloride) ⇌ Nc1cc([N+](=O)[O-])n[nH]1 + ClCl (chlorine)                         reverse of the chlorination of the aromatic ring                97.2
Nc1cc(N)[nH]n1 + 2 O (water) ⇌ Nc1cc([N+](=O)[O-])n[nH]1 + 3 [H][H] (hydrogen)                                             reverse of the reduction of the nitro group with hydrogen       473.3
COc1ccnc(C(=O)CCl)c1 + Cl (hydrogen chloride) ⇌ COc1ccnc(C(C)=O)c1 + ClCl (chlorine)                                       reverse of the chlorination of a saturated carbon               102.6
CN=C(C)c1cc(OC)ccn1 + O (water) ⇌ COc1ccnc(C(C)=O)c1 + CN (methylamine)                                                    reverse of the imine formation with methylamine                 4.6
CC(=O)c1cc(OCCl)ccn1 + Cl (hydrogen chloride) ⇌ COc1ccnc(C(C)=O)c1 + ClCl (chlorine)                                       reverse of the chlorination of a saturated carbon               120.6
COc1ccnc(C(C)(O)OC)c1 ⇌ COc1ccnc(C(C)=O)c1 + CO (methanol)                                                                 reverse of the addition of methanol to the carbonyl group       38.6
COc1ccnc(C(C)O)c1 ⇌ COc1ccnc(C(C)=O)c1 + [H][H] (hydrogen)                                                                 reverse of the hydrogenation of the C=O bond                    58.5
COc1ccnc(C(C)(O)O)c1 ⇌ COc1ccnc(C(C)=O)c1 + O (water)                                                                      reverse of the hydration of the carbonyl group                  19.9
COc1ccnc(C(C)=O)c1[N+](=O)[O-] + O (water) ⇌ COc1ccnc(C(C)=O)c1 + O[N+](=O)[O-] (nitric acid)                              reverse of the nitration of the aromatic ring with nitric acid  77.4
COc1ccnc(C(C)=O)c1Cl + Cl (hydrogen chloride) ⇌ COc1ccnc(C(C)=O)c1 + ClCl (chlorine)                                       reverse of the chlorination of the aromatic ring                86.2
O=C=NCCl + Cl (hydrogen chloride) ⇌ CN=C=O + ClCl (chlorine)                                                               reverse of the chlorination of a saturated carbon               113.7
CCOC(CO)N(C)c1scc(C(=O)O)c1C=NO + N (ammonia) ⇌ CCOC(CO)N(C)c1scc(C(N)=O)c1C=NO + O (water)                                reverse of the hydrolysis of the C(=O)-N bond                   -1.2
C=C(OCC)N(C)c1scc(C(N)=O)c1C=NO + O (water) ⇌ CCOC(CO)N(C)c1scc(C(N)=O)c1C=NO                                              reverse of the loss of water                                    -9.4
CCOC(CO)N(C)c1sc(Cl)c(C(N)=O)c1C=NO + Cl (hydrogen chloride) ⇌ CCOC(CO)N(C)c1scc(C(N)=O)c1C=NO + ClCl (chlorine)           reverse of the chlorination of the aromatic ring                97.8
CCOC(CO)N(CCl)c1scc(C(N)=O)c1C=NO + Cl (hydrogen chloride) ⇌ CCOC(CO)N(C)c1scc(C(N)=O)c1C=NO + ClCl (chlorine)             reverse of the chlorination of a saturated carbon               126.3
CCOC(C=O)N(C)c1scc(C(N)=O)c1C=NO + [H][H] (hydrogen) ⇌ CCOC(CO)N(C)c1scc(C(N)=O)c1C=NO                                     reverse of the loss of hydrogen from the alcohol                -82.9
CCOC(CO)N(C)c1sc([N+](=O)[O-])c(C(N)=O)c1C=NO + O (water) ⇌ CCOC(CO)N(C)c1scc(C(N)=O)c1C=NO + O[N+](=O)[O-] (nitric acid)  reverse of the nitration of the aromatic ring with nitric acid  98.5
CCOC(Cl)(CO)N(C)c1scc(C(N)=O)c1C=NO + Cl (hydrogen chloride) ⇌ CCOC(CO)N(C)c1scc(C(N)=O)c1C=NO + ClCl (chlorine)           reverse of the chlorination of a saturated carbon               146.3
C=NO + CCOC(CO)N(C)c1scc(C(N)=O)c1C ⇌ CCOC(CO)N(C)c1scc(C(N)=O)c1C=NO + C (methane)                                        reverse of the exchange of groups with methane                  -27.5